**Electron affinities of radicals, calculated (gas phase, 298.15 K, ±2 kJ/mol)**

radical	anion	electron affinity (kJ/mol)
[O]CCC#CC[N+](=O)[O-]	O=[N+]([O-])CC#CCC[O-]	228.2